Calculated effects of one substituent (gas phase, 298.15 K, machine-learned potential, ±0.5 kcal/mol)

Bond dissociation enthalpy:

substituent       molecule                   product                             bond dissociation enthalpy (kcal/mol)
trifluoromethoxy  N=C(CC(N)=O)OCOC(F)(F)F    N=C([CH]C(N)=O)OCOC(F)(F)F + [H]    90.6
H                 COC(=N)CC(N)=O             COC(=N)[CH]C(N)=O + [H]             90.9
4-fluorophenyl    N=C(CC(N)=O)OCc1ccc(F)cc1  N=C([CH]C(N)=O)OCc1ccc(F)cc1 + [H]  91.0
chloro            N=C(CC(N)=O)OCCl           N=C([CH]C(N)=O)OCCl + [H]           91.1
propynyl          CC#CCOC(=N)CC(N)=O         CC#CCOC(=N)[CH]C(N)=O + [H]         91.3
chloromethyl      N=C(CC(N)=O)OCCCl          N=C([CH]C(N)=O)OCCCl + [H]          92.3
acetamido         CC(=O)NCOC(=N)CC(N)=O      CC(=O)NCOC(=N)[CH]C(N)=O + [H]      96.1

substituent       molecule               product                        bond dissociation enthalpy (kcal/mol)
tert-butyl        CC(C)(C)CC(O)C#N       CC(C)(C)C[C](O)C#N + [H]       83.4
trimethylsilyl    C[Si](C)(C)CC(O)C#N    C[Si](C)(C)C[C](O)C#N + [H]    83.5
acetoxy           CC(=O)OCC(O)C#N        CC(=O)OC[C](O)C#N + [H]        84.1
dimethylamino     CN(C)CC(O)C#N          CN(C)C[C](O)C#N + [H]          84.3
silyl             N#CC(O)C[SiH3]         N#C[C](O)C[SiH3] + [H]         84.4
methylsulfonyl    CS(=O)(=O)CC(O)C#N     CS(=O)(=O)C[C](O)C#N + [H]     84.4
isopropyl         CC(C)CC(O)C#N          CC(C)C[C](O)C#N + [H]          85.1
H                 CC(O)C#N               C[C](O)C#N + [H]               85.2
2-hydroxyethyl    N#CC(O)CCCO            N#C[C](O)CCCO + [H]            85.3
bromo             N#CC(O)CBr             N#C[C](O)CBr + [H]             85.4
methoxymethyl     COCCC(O)C#N            COCC[C](O)C#N + [H]            85.8
methyl            CCC(O)C#N              CC[C](O)C#N + [H]              85.8
difluoromethyl    N#CC(O)CC(F)F          N#C[C](O)CC(F)F + [H]          86.5
4-cyanophenyl     N#Cc1ccc(CC(O)C#N)cc1  N#C[C](O)Cc1ccc(C#N)cc1 + [H]  86.8
2-furyl           N#CC(O)Cc1ccco1        N#C[C](O)Cc1ccco1 + [H]        86.9
4-pyridyl         N#CC(O)Cc1ccncc1       N#C[C](O)Cc1ccncc1 + [H]       86.9
fluoro            N#CC(O)CF              N#C[C](O)CF + [H]              87.1
4-aminophenyl     N#CC(O)Cc1ccc(N)cc1    N#C[C](O)Cc1ccc(N)cc1 + [H]    87.1
4-methylphenyl    Cc1ccc(CC(O)C#N)cc1    Cc1ccc(C[C](O)C#N)cc1 + [H]    87.3
vinyl             C=CCC(O)C#N            C=CC[C](O)C#N + [H]            87.4
phenyl            N#CC(O)Cc1ccccc1       N#C[C](O)Cc1ccccc1 + [H]       87.4
4-methoxyphenyl   COc1ccc(CC(O)C#N)cc1   COc1ccc(C[C](O)C#N)cc1 + [H]   87.4
trifluoromethoxy  N#CC(O)COC(F)(F)F      N#C[C](O)COC(F)(F)F + [H]      87.5

Hydrolysis of the C(=O)-O bond with O:

substituent        molecule                product                     reaction enthalpy (kcal/mol)
bromo              CS(=O)CC(=O)OCBr        CS(=O)CC(=O)O + OCBr        -1.7
trifluoromethyl    CS(=O)CC(=O)OCC(F)(F)F  CS(=O)CC(=O)O + OCC(F)(F)F  -0.8
fluoromethyl       CS(=O)CC(=O)OCCF        CS(=O)CC(=O)O + OCCF        0.7
vinyl              C=CCOC(=O)CS(C)=O       C=CCO + CS(=O)CC(=O)O       1.9
H                  COC(=O)CS(C)=O          CO + CS(=O)CC(=O)O          2.8
dimethylphosphino  CP(C)COC(=O)CS(C)=O     CP(C)CO + CS(=O)CC(=O)O     3.6